Computed geometry and vibrations of [N-]=[N+]=NCC(=O)OCCl, C3H4ClN3O2 (isolated molecules, Å, at the energy minimum):

13
C3H4ClN3O2
N -1.054 1.067 -2.729
N -0.392 0.236 -2.341
N 0.426 -0.642 -2.040
C 0.082 -1.414 -0.850
C 0.284 -0.699 0.470
O 0.491 -1.261 1.507
O 0.157 0.642 0.337
C 0.217 1.375 1.538
Cl -1.378 1.449 2.310
H 0.721 -2.290 -0.843
H -0.957 -1.754 -0.870
H 0.504 2.382 1.272
H 0.898 0.909 2.240

Frequencies (harmonic, cm-1): 21, 55, 81, 96, 200, 233, 324, 424, 452, 561, 576, 654, 742, 770, 830, 965, 1018, 1031, 1071, 1239, 1265, 1300, 1334, 1359, 1382, 1474, 1486, 1823, 2189, 3039, 3128, 3161, 3212
Zero-point energy: 224 kJ/mol
Entropy at 298.15 K (vibrations below 60 cm^-1 counted as 60): 404.5 J/(mol K)
Rotational constants (GHz): 2.193, 0.876, 0.683